Conformers of O=[N+]([O-])c1ccc(CO/C=C\F)cc1, calculated (isolated molecules, atoms numbered as in the SMILES, hydrogens last, machine-learned potential, ±0.004 eV):

conformer: shape | relative energy (eV)
1: O1-N2-C4-C5 0°; C6-C7-C8-O9 142°; C7-C8-O9-C10 -68°; C8-O9-C10-C11 -14° | 0.000
2: O1-N2-C4-C5 -1°; C6-C7-C8-O9 -159°; C7-C8-O9-C10 73°; C8-O9-C10-C11 -146° | 0.001
3: O1-N2-C4-C5 -2°; C6-C7-C8-O9 -44°; C7-C8-O9-C10 -67°; C8-O9-C10-C11 -17° | 0.001
4: O1-N2-C4-C5 -178°; C6-C7-C8-O9 -90°; C7-C8-O9-C10 179°; C8-O9-C10-C11 1° | 0.030